# Conformers of C1CC[C@H]2C[C@H]3CCO[C@@H]3N[C@@H]2OC1, calculated (gas phase, atoms numbered as in the SMILES, hydrogens last, ±0.4 kJ/mol)

conformer: shape | energy above the lowest (kJ/mol)
1: C3 on C4 equatorial; C7 on C6 equatorial; O9 on C10 equatorial; O13 on C12 equatorial | 0.0
2: C3 on C4 equatorial; C7 on C6 equatorial; O9 on C10 equatorial; O13 on C12 equatorial | 4.3
3: C3 on C4 equatorial; C7 on C6 equatorial; O9 on C10 equatorial; O13 on C12 equatorial | 7.8
4: C3 on C4 equatorial; C7 on C6 equatorial; O9 on C10 equatorial; O13 on C12 equatorial | 18.1